# Reaction enthalpies from bond strengths (computed, isolated molecules, 298.15 K, bond dissociation enthalpies in kcal/mol, machine-learned potential, ±0.6 kcal/mol)

C#Cc1cccc(OCS)c1 + ClCl -> Cl + C#Cc1cc(Cl)cc(OCS)c1; broken H-C in C#Cc1cccc(OCS)c1 113.0, Cl-Cl in ClCl 57.8; formed H-Cl in Cl 103.0, C-Cl in C#Cc1cc(Cl)cc(OCS)c1 96.6; ΔH 170.8 - 199.6 = -28.8 kcal/mol

CC(=O)Oc1cccc(C=CCF)c1 + [H][H] -> C=CCF + CC(=O)Oc1ccccc1; broken C-C in CC(=O)Oc1cccc(C=CCF)c1 117.3, H-H in [H][H] 104.1; formed C-H in C=CCF 111.7, C-H in CC(=O)Oc1ccccc1 112.9; ΔH 221.4 - 224.6 = -3.2 kcal/mol